Computed geometry (gas phase, Å, at the energy minimum)

23
C7H10O5S
C -0.480 -0.068 1.994
S 1.872 2.376 -2.033
O -2.495 -3.143 1.843
H 1.446 1.297 0.556
H 1.425 0.905 -3.853
C -0.569 0.361 0.551
H 0.503 -0.508 2.159
C 0.558 1.076 -0.017
H -1.570 -1.228 3.450
H -2.565 -0.635 2.133
O -1.582 0.121 -0.115
O 2.942 2.414 -1.015
O -0.506 1.256 -2.141
C 0.506 1.456 -1.311
H -2.304 -3.965 1.375
H -0.529 0.836 2.605
C 2.289 1.088 -3.218
H 2.576 0.197 -2.665
C -1.582 -1.032 2.378
C -1.420 -2.352 1.674
H 3.124 1.465 -3.803
H -1.188 0.777 -1.598
O -0.450 -2.693 1.049

Structure: C[S@](=O)/C(O)=C/C(=O)CCC(=O)O

23
C7H10O5S
O 3.119 -1.544 -1.001
C 1.304 -1.026 0.426
H 0.007 -0.324 2.899
H -0.076 0.373 -1.996
C -2.687 0.334 0.865
S 2.231 0.827 -1.509
H -1.502 1.552 2.115
C 2.168 -0.746 -0.569
H 1.068 -0.459 -3.116
O 0.184 1.026 0.242
O 3.445 0.536 -2.347
H 1.365 -1.981 0.927
H 0.762 1.291 -3.282
O -2.568 -0.517 0.021
C -0.590 -0.404 1.987
C 0.831 0.460 -2.585
H -0.891 -1.448 1.893
H -2.394 0.296 2.953
H -4.201 1.061 0.054
C -1.797 0.506 2.065
C 0.303 -0.050 0.819
H 3.594 -1.012 -1.702
O -3.675 1.248 0.842

Structure: C[S@](=O)/C(O)=C\C(=O)CCC(=O)O

51
C20H27NO2S
C -2.552 -1.026 0.822
H -2.388 4.010 2.273
H 2.681 -3.789 -2.903
C -3.704 -0.640 1.733
H -3.978 0.473 3.572
H -4.430 -0.029 1.190
C -1.652 0.128 0.335
C -2.449 1.370 2.374
H -2.925 -1.556 -0.057
H -0.225 -0.673 2.438
H 1.523 -1.531 1.194
H 2.774 0.302 -0.885
S 1.641 0.733 1.963
C 3.494 -0.489 -4.733
C 2.913 -2.875 -3.429
H -0.187 -1.411 0.122
H -1.560 2.868 0.397
N -2.063 2.275 3.448
C -0.559 -0.585 -0.487
C 0.640 0.195 -1.040
H 3.717 0.440 -5.238
H -1.922 -1.741 1.359
C -0.101 0.409 2.378
C 2.725 -1.661 -2.763
H 0.160 2.424 0.448
O 1.951 -2.778 -0.840
C 3.020 -0.468 -3.425
H -3.156 1.875 1.688
C -1.197 1.050 1.503
H 0.630 1.229 -0.718
C 1.992 -0.405 -0.603
C -1.609 3.533 2.895
O -0.477 3.314 2.102
H -1.076 -1.074 -1.315
H 3.137 -0.881 1.149
H -4.227 -1.537 2.067
H -1.317 4.207 3.697
C -0.758 2.443 1.018
H -2.245 0.757 -0.342
H -2.486 -0.458 3.511
H 3.538 -3.839 -5.236
C 3.682 -1.701 -5.385
H -0.200 0.808 3.386
H -2.847 2.430 4.070
C -3.167 0.152 2.913
C 2.099 -0.657 0.902
H 4.054 -1.717 -6.400
C 3.391 -2.896 -4.731
C 2.216 -1.708 -1.355
H 0.601 0.217 -2.130
H 2.880 0.483 -2.933

Structure: O=C(c1ccccc1)[C@H]1CC[C@H]2CCC[C@H]3NCOC[C@]23CSC1